# Calculated deprotonation enthalpies (gas phase, 298.15 K, machine-learned potential, ±0.5 kcal/mol)

## CC(C)C1CCCCC1C#N

{"ion_formed": "CC(C)C1CCCC[C-]1C#N", "atom": "C", "deprotonation_enthalpy_kcal_per_mol": 373.0}

## CC(=O)OC1CCC(=O)C(CN)C1

{"ion_formed": "CC(=O)OC1C[CH-]C(=O)C(CN)C1", "atom": "C", "deprotonation_enthalpy_kcal_per_mol": 358.5}
{"ion_formed": "CC(=O)OC1CCC(=O)[C-](CN)C1", "atom": "C", "deprotonation_enthalpy_kcal_per_mol": 358.6}
{"ion_formed": "[CH2-]C(=O)OC1CCC(=O)C(CN)C1", "atom": "C", "deprotonation_enthalpy_kcal_per_mol": 363.7}
{"ion_formed": "CC(=O)OC1CCC(=O)C(C[NH-])C1", "atom": "N", "deprotonation_enthalpy_kcal_per_mol": 385.8}

## COC1C(=O)OCC1CCO

{"ion_formed": "CO[C-]1C(=O)OCC1CCO", "atom": "C", "deprotonation_enthalpy_kcal_per_mol": 361.8}
{"ion_formed": "COC1C(=O)OCC1CC[O-]", "atom": "O", "deprotonation_enthalpy_kcal_per_mol": 363.2}

## CC(=O)OCC(=C=O)C(C)C

{"ion_formed": "[CH2-]C(=O)OCC(=C=O)C(C)C", "atom": "C", "deprotonation_enthalpy_kcal_per_mol": 364.9}

## C=CCOC(=O)CCC#N

{"ion_formed": "C=CCOC(=O)[CH-]CC#N", "atom": "C", "deprotonation_enthalpy_kcal_per_mol": 356.4}
{"ion_formed": "C=CCOC(=O)C[CH-]C#N", "atom": "C", "deprotonation_enthalpy_kcal_per_mol": 368.0}

## CS(=O)(=O)CCCCS(C)(=O)=O

{"ion_formed": "[CH2-]S(=O)(=O)CCCCS(C)(=O)=O", "atom": "C", "deprotonation_enthalpy_kcal_per_mol": 357.2}
{"ion_formed": "CS(=O)(=O)[CH-]CCCS(C)(=O)=O", "atom": "C", "deprotonation_enthalpy_kcal_per_mol": 361.1}

## OCCC=CCS

{"ion_formed": "OCCC=CC[S-]", "atom": "S", "deprotonation_enthalpy_kcal_per_mol": 343.6}

## COC(O)(CCl)C[N+](=O)[O-]

{"ion_formed": "COC(O)([CH-][N+](=O)[O-])CCl", "atom": "C", "deprotonation_enthalpy_kcal_per_mol": 337.4}
{"ion_formed": "COC([O-])(CCl)C[N+](=O)[O-]", "atom": "O", "deprotonation_enthalpy_kcal_per_mol": 342.4}

## N#CCOC(=O)C(N)Cc1ccccc1

{"ion_formed": "N#CCOC(=O)[C-](N)Cc1ccccc1", "atom": "C", "deprotonation_enthalpy_kcal_per_mol": 355.1}
{"ion_formed": "N#C[CH-]OC(=O)C(N)Cc1ccccc1", "atom": "C", "deprotonation_enthalpy_kcal_per_mol": 359.5}
{"ion_formed": "N#CCOC(=O)C([NH-])Cc1ccccc1", "atom": "N", "deprotonation_enthalpy_kcal_per_mol": 373.5}

## SC1CCN=N1

{"ion_formed": "[S-]C1CCN=N1", "atom": "S", "deprotonation_enthalpy_kcal_per_mol": 342.4}